# Tautomers (calculated, isolated molecules, 298.15 K, ±0.9 to 3 kJ/mol)

tautomer A: tautomer B; ΔH (A to B) (kJ/mol); ΔG (A to B) (kJ/mol); B at equilibrium (%)
O=C(NC(CO)[N+](=O)[O-])c1ccccc1: O=C(NC(CO)=[N+]([O-])O)c1ccccc1; 43; 45; <1
O=C(NC(CO)[N+](=O)[O-])c1ccccc1: [O-][N+](O)=C(CO)N=C(O)c1ccccc1; 72; 73; <1
O=C(NC(CO)[N+](=O)[O-])c1ccccc1: O=[N+]([O-])C(CO)N=C(O)c1ccccc1; 50; 53; <1
CNC(=O)COS(=O)(=O)O: CNC(O)=COS(=O)(=O)O; 118; 116; <1
CNC(=O)COS(=O)(=O)O: CN=C(O)COS(=O)(=O)O; 57; 58; <1
O=C(NC(F)Cl)c1ccccc1: OC(=NC(F)Cl)c1ccccc1; 45; 48; <1
NC=C[SiH3]: N=CC[SiH3]; 1; 2; 33